Calculated deprotonation enthalpies (isolated molecules, 298.15 K, ±0.5 kcal/mol)

OCc1cocc1O:

ion formed,atom,deprotonation enthalpy (kcal/mol)
[O-]c1cocc1CO,O,343.7

C#Cc1ccc(SC)s1:

ion formed,atom,deprotonation enthalpy (kcal/mol)
[C-]#Cc1ccc(SC)s1,C,364.5

CC(O)CN=[N+]=[N-]:

ion formed,atom,deprotonation enthalpy (kcal/mol)
CC([O-])CN=[N+]=[N-],O,366.1

NC(F)C(=O)NCF:

ion formed,atom,deprotonation enthalpy (kcal/mol)
NC(F)C(=O)[N-]CF,N,344.9
N[C-](F)C(=O)NCF,C,370.0

C#CCC(F)(F)F:

ion formed,atom,deprotonation enthalpy (kcal/mol)
[C-]#CCC(F)(F)F,C,371.1

CS(=O)(=O)C1CSCS1:

ion formed,atom,deprotonation enthalpy (kcal/mol)
CS(=O)(=O)[C-]1CSCS1,C,346.7
[CH2-]S(=O)(=O)C1CSCS1,C,358.5

C=C(C)C(=N)CCN:

ion formed,atom,deprotonation enthalpy (kcal/mol)
C=C(C)C(=N)CC[NH-],N,385.2

Nc1cc(NO)ns1:

ion formed,atom,deprotonation enthalpy (kcal/mol)
[NH-]c1cc(NO)ns1,N,346.3
Nc1cc([N-]O)ns1,N,351.8
Nc1cc(N[O-])ns1,O,360.7

NC(O)n1nnc(O)n1:

ion formed,atom,deprotonation enthalpy (kcal/mol)
NC(O)n1nnc([O-])n1,O,333.1

NCCOC(=O)O:

ion formed,atom,deprotonation enthalpy (kcal/mol)
NCCOC(=O)[O-],O,336.3
[NH-]CCOC(=O)O,N,388.7